**Conformers of C[P@@](CN)c1cc(C#N)c2cnc(C(=O)O)nc2c1, computed (isolated molecules, atoms numbered as in the SMILES, hydrogens last, ±0.004 eV)**

| conformer | shape | relative energy (eV) |
| --- | --- | --- |
| 1 | C1-P2-C3-N4 49°; P2-C3-N4-H25 -172°; C1-P2-C5-C6 -171°; N12-C13-C14-O15 180°; C13-C14-O16-H29 0°; hydrogen bond O16-H···N12 1.97 Å | 0.000 |
| 2 | C1-P2-C3-N4 -178°; P2-C3-N4-H25 57°; C1-P2-C5-C6 56°; N12-C13-C14-O15 -1°; C13-C14-O16-H29 0°; hydrogen bond O16-H···N17 1.98 Å | 0.028 |
| 3 | C1-P2-C3-N4 51°; P2-C3-N4-H25 73°; C1-P2-C5-C6 9°; N12-C13-C14-O15 0°; C13-C14-O16-H29 0°; hydrogen bond O16-H···N17 1.99 Å | 0.046 |
| 4 | C1-P2-C3-N4 -74°; P2-C3-N4-H25 173°; C1-P2-C5-C6 17°; N12-C13-C14-O15 0°; C13-C14-O16-H29 0°; hydrogen bond O16-H···N17 1.98 Å | 0.074 |